A relaxed molecule: computed positions (Å); atoms in the order of the SMILES, hydrogens last

| atom | x (Å) | y (Å) | z (Å) |
| --- | --- | --- | --- |
| C1 | 1.836 | -2.876 | -1.746 |
| C2 | 1.849 | -1.677 | -1.144 |
| O3 | 2.980 | -0.937 | -0.961 |
| C4 | 0.648 | -1.043 | -0.628 |
| C5 | 0.645 | 0.154 | -0.022 |
| C6 | -0.535 | 0.835 | 0.509 |
| C7 | -1.840 | 0.348 | 0.381 |
| C8 | -2.891 | 1.074 | 0.921 |
| N9 | -2.748 | 2.234 | 1.571 |
| C10 | -1.503 | 2.697 | 1.690 |
| C11 | -0.384 | 2.045 | 1.184 |
| H12 | 0.905 | -3.408 | -1.858 |
| H13 | 2.738 | -3.333 | -2.125 |
| H14 | 3.725 | -1.422 | -1.326 |
| H15 | -0.265 | -1.608 | -0.764 |
| H16 | 1.589 | 0.672 | 0.094 |
| H17 | -2.046 | -0.579 | -0.133 |
| H18 | -3.904 | 0.706 | 0.826 |
| H19 | -1.392 | 3.635 | 2.216 |
| H20 | 0.599 | 2.478 | 1.315 |

Bonds of each atom but hydrogen, with their lengths:
C1: C2 1.342, H12 1.078, H13 1.080
C2: C1 1.342, O3 1.364, C4 1.453
O3: C2 1.364, H14 0.961
C4: C2 1.453, C5 1.342, H15 1.082
C5: C4 1.342, C6 1.462, H16 1.083
C6: C5 1.462, C7 1.399, C11 1.394
C7: C6 1.399, C8 1.387, H17 1.080
C8: C7 1.387, N9 1.337, H18 1.082
N9: C8 1.337, C10 1.334
C10: N9 1.334, C11 1.390, H19 1.081
C11: C6 1.394, C10 1.390, H20 1.082

Double bonds: C1=C2, C4=C5
Aromatic bonds: C6:C7, C6:C11, C7:C8, C8:N9, N9:C10, C10:C11

SMILES: C=C(O)/C=C/c1ccncc1